Binding of pairs of molecules, computed (isolated molecules, best geometry found, against the relaxed molecules far apart, machine-learned potential, ±0.004 eV)

pair,energy gained on contact (eV),closest contact
S with [H][H],0.018,H···H 2.94 Å
COC(C)=S with CNC,0.183,H···N 2.50 Å
Cl with O=CC=O,0.190,H···O 1.96 Å
C1CO1 with c1ccncc1,0.190,O···H 2.35 Å
NC[C@@H](F)Cl with C1CO1,0.191,H···O 2.10 Å
C=CCBC with Cl,0.225,C···H 2.32 Å
CO[C@@H](C)Cl with CC(N)=O,0.279,O···H 2.02 Å
OCC1C=C1 with Cl,0.329,O···H 1.78 Å
NS(=O)(=O)CCl with N,0.430,H···N 1.93 Å
C[O-] with CC(C)(C)C,0.555,O···H 2.20 Å
[SH-] with CC(=O)O,0.853,S···H 1.96 Å
[Cl-] with CC(N)=O,1.009,Cl···H 2.11 Å

5
S and [H][H], energy gained on contact 0.018 eV
S -0.7649 0.2184 -0.9853
H -0.1565 0.9850 -0.0764
H -1.3211 1.2748 -1.5855
H 1.4096 -1.2162 1.0912
H 0.8329 -1.2620 1.5560

21
COC(C)=S and CNC, energy gained on contact 0.183 eV
C 0.4552 2.4985 1.4529
O 1.1908 1.3049 1.1817
C 1.4295 0.9912 -0.0886
C 2.1805 -0.2978 -0.1664
S 0.9365 1.8686 -1.3763
H 0.3959 2.5554 2.5340
H 0.9753 3.3605 1.0420
H -0.5359 2.4398 1.0094
H 2.5958 -0.4332 -1.1582
H 2.9677 -0.3152 0.5850
H 1.4730 -1.1001 0.0522
C -0.9445 -1.8123 -1.4916
N -0.9691 -1.6452 -0.0457
C -1.8580 -0.5636 0.3502
H -0.3346 -2.6755 -1.7513
H -0.4923 -0.9292 -1.9433
H -1.9417 -1.9439 -1.9311
H -1.2833 -2.5051 0.3826
H -1.8643 -0.4678 1.4342
H -2.8905 -0.6990 0.0018
H -1.4859 0.3691 -0.0736

8
Cl and O=CC=O, energy gained on contact 0.190 eV
Cl -3.3555 0.4699 0.1037
H -2.3145 0.0945 -0.5541
O 2.3240 0.1069 1.0870
C 1.6979 -0.1854 0.1006
C 0.1967 -0.0029 0.0529
O -0.4314 -0.2900 -0.9395
H 2.1542 -0.5938 -0.8134
H -0.2713 0.4007 0.9629